Reaction enthalpies from bond strengths (computed, gas phase, 298.15 K, bond dissociation enthalpies in kcal/mol, from a machine-learned potential, ±0.5 kcal/mol):

COC(=O)c1cncs1 + ammonia (N) → COC(N)=O + c1cscn1
Broken: C-C in COC(=O)c1cncs1 112.4, N-H in ammonia (N) 107.2
Formed: C-N in COC(N)=O 104.2, C-H in c1cscn1 118.9
ΔH = 219.6 - 223.1 = -3.5 kcal/mol

CS(=O)(=O)c1cncs1 + chlorine (ClCl) → CS(=O)(=O)c1scnc1Cl + hydrogen chloride (Cl)
Broken: C-H in CS(=O)(=O)c1cncs1 116.0, Cl-Cl in chlorine (ClCl) 57.8
Formed: C-Cl in CS(=O)(=O)c1scnc1Cl 97.0, H-Cl in hydrogen chloride (Cl) 103.0
ΔH = 173.8 - 200.0 = -26.2 kcal/mol

Cc1cncs1 + methane (C) → CCc1cncs1 + hydrogen ([H][H])
Broken: C-H in Cc1cncs1 88.2, C-H in methane (C) 104.7
Formed: C-C in CCc1cncs1 76.2, H-H in hydrogen ([H][H]) 104.1
ΔH = 192.9 - 180.3 = 12.6 kcal/mol

Clc1ccc(-c2cncs2)cc1 + bromine (BrBr) → Brc1cncs1 + Clc1ccc(Br)cc1
Broken: C-C in Clc1ccc(-c2cncs2)cc1 124.4, Br-Br in bromine (BrBr) 46.0
Formed: C-Br in Brc1cncs1 83.6, C-Br in Clc1ccc(Br)cc1 82.1
ΔH = 170.4 - 165.7 = 4.7 kcal/mol

Clc1cncs1 + chlorine (ClCl) → hydrogen chloride (Cl) + Clc1cnc(Cl)s1
Broken: H-C in Clc1cncs1 110.9, Cl-Cl in chlorine (ClCl) 57.8
Formed: H-Cl in hydrogen chloride (Cl) 103.0, C-Cl in Clc1cnc(Cl)s1 92.3
ΔH = 168.7 - 195.3 = -26.6 kcal/mol

FCc1cncs1 + methane (C) → Cc1cncs1 + fluoromethane (CF)
Broken: C-C in FCc1cncs1 107.4, C-H in methane (C) 104.7
Formed: C-C in Cc1cncs1 109.5, C-H in fluoromethane (CF) 101.0
ΔH = 212.1 - 210.5 = 1.6 kcal/mol

N#CCc1cncs1 + bromine (BrBr) → Brc1cncs1 + N#CCBr
Broken: C-C in N#CCc1cncs1 98.9, Br-Br in bromine (BrBr) 46.0
Formed: C-Br in Brc1cncs1 83.6, C-Br in N#CCBr 58.0
ΔH = 144.9 - 141.6 = 3.3 kcal/mol